A relaxed molecule: computed positions (Å); atoms in the order of the SMILES, hydrogens last

atom  x (Å)  y (Å)  z (Å)
C1    -2.11  2.25   -0.30
O2    -1.44  1.24   -1.06
C3    -0.19  0.85   -0.68
C4    0.52   1.64   0.38
C5    1.79   0.94   0.83
C6    1.46   -0.40  1.48
C7    2.47   -1.49  1.32
O8    0.43   -0.55  2.10
N9    0.38   -0.15  -1.21
C10   -0.34  -0.95  -2.17
S11   -0.71  -2.58  -1.49
C12   -1.83  -2.09  -0.17
H13   -2.30  1.91   0.71
H14   -3.05  2.41   -0.81
H15   -1.54  3.18   -0.28
H16   0.75   2.64   0.01
H17   -0.14  1.76   1.25
H18   2.46   0.78   -0.01
H19   2.31   1.54   1.57
H20   3.48   -1.12  1.51
H21   2.24   -2.32  1.98
H22   2.43   -1.83  0.28
H23   0.31   -1.15  -3.02
H24   -1.26  -0.49  -2.52
H25   -2.16  -3.00  0.32
H26   -1.31  -1.47  0.57
H27   -2.69  -1.56  -0.57

Bonds of each atom but hydrogen, with their lengths:
C1: O2 1.43, H13 1.08, H14 1.08, H15 1.09
O2: C1 1.43, C3 1.36
C3: O2 1.36, C4 1.50, N9 1.27
C4: C3 1.50, C5 1.52, H16 1.09, H17 1.10
C5: C4 1.52, C6 1.53, H18 1.09, H19 1.09
C6: C5 1.53, C7 1.49, O8 1.21
C7: C6 1.49, H20 1.09, H21 1.09, H22 1.09
O8: C6 1.21
N9: C3 1.27, C10 1.44
C10: N9 1.44, S11 1.80, H23 1.09, H24 1.09
S11: C10 1.80, C12 1.80
C12: S11 1.80, H25 1.08, H26 1.10, H27 1.09

Double bonds: C3=N9, C6=O8

SMILES: CO/C(CCC(C)=O)=N\CSC